Distorted molecules: computed positions (Å), relaxed positions (Å), forces (kJ/mol/Å, ±0.9) and work on the way back, half of force times distance (kJ/mol); atoms in the order of the SMILES, hydrogens last

O=C(O)N(c1ccc(F)cc1)c1ccco1:

24
positions, relaxed positions, forces, work
O 2.775 -1.213 -0.511 2.787 -1.173 -0.471 -98.4 138.4 163.6 5.4
C 2.314 -0.276 0.189 2.294 -0.250 0.128 -257.1 -557.3 -653.4 15.3
O 3.070 0.466 0.836 3.008 0.619 0.871 43.2 445.1 369.8 39.2
N 0.884 0.059 -0.012 0.954 0.060 0.144 401.8 608.1 562.9 58.3
C -0.113 -0.688 -0.532 0.004 -0.771 -0.532 401.1 -382.8 89.7 39.4
C -1.020 -0.196 -1.321 -1.037 -0.162 -1.226 -729.0 447.3 -175.6 5.5
C -2.203 -0.939 -1.803 -2.001 -0.935 -1.862 1245.9 -213.7 641.4 106.5
C -1.818 -2.235 -1.940 -1.892 -2.311 -1.796 -264.6 -58.7 233.0 28.8
F -2.797 -2.942 -2.403 -2.817 -3.065 -2.413 -224.7 -261.2 -242.7 19.5
C -1.024 -2.910 -1.081 -0.866 -2.937 -1.114 657.1 136.6 191.6 46.9
C 0.106 -2.040 -0.461 0.087 -2.158 -0.470 -279.8 -514.2 -16.1 33.1
C 0.413 1.265 0.925 0.471 1.168 0.843 307.7 -750.9 -532.1 67.2
C 0.406 2.474 0.541 0.497 2.499 0.595 14.8 532.6 49.2 8.7
C -0.167 3.161 1.638 -0.199 3.112 1.685 -245.9 -227.3 334.1 17.4
C -0.598 2.097 2.561 -0.598 2.100 2.493 242.4 378.8 -383.7 13.6
O -0.097 0.956 2.034 -0.194 0.901 1.999 -221.7 -140.0 307.0 9.2
H 4.021 0.346 0.876 3.919 0.315 0.799 -30.2 -92.0 -68.4 5.6
H -1.198 0.945 -1.281 -1.099 0.916 -1.259 67.0 -169.0 -31.0 5.4
H -2.768 -0.552 -2.374 -2.818 -0.483 -2.403 -766.9 496.4 -682.3 46.2
H -0.845 -3.994 -1.017 -0.820 -4.015 -1.083 -64.7 65.2 -30.6 -0.5
H 0.956 -2.589 0.119 0.896 -2.628 0.065 -178.6 140.9 -109.3 5.6
H 0.969 2.987 -0.176 0.963 2.975 -0.248 30.3 1.8 -136.0 4.8
H -0.428 4.186 1.830 -0.382 4.160 1.842 20.0 15.1 -33.6 0.1
H -1.155 2.125 3.428 -1.155 2.064 3.411 -69.8 -39.2 152.3 -0.1

Sum of the work: 580.8 kJ/mol. Energy above the relaxed shape: 594.3 kJ/mol

CC(=O)OCC[C@H](Cl)C(F)(F)F:

20
positions, relaxed positions, forces, work
C -1.231 -0.209 -2.979 -1.213 -0.207 -2.972 19.3 22.1 64.5 0.4
C -0.299 0.538 -2.010 -0.285 0.525 -2.051 -89.8 -166.2 -304.4 6.7
O 0.819 0.805 -2.288 0.858 0.813 -2.288 218.9 65.0 -26.3 4.5
O -0.883 0.815 -0.908 -0.901 0.824 -0.887 -129.8 76.9 298.9 4.7
C -0.101 1.529 0.088 -0.098 1.528 0.074 116.7 -74.8 -104.0 0.9
C 0.779 0.586 0.882 0.780 0.573 0.856 23.5 -153.8 -178.3 3.3
C -0.045 -0.510 1.582 -0.021 -0.496 1.578 225.9 97.2 118.9 3.2
Cl -1.052 0.172 2.854 -1.072 0.216 2.825 -43.1 27.1 16.2 0.8
C 0.886 -1.539 2.268 0.883 -1.525 2.232 -39.6 109.8 -277.3 5.8
F 1.725 -0.986 3.085 1.726 -0.975 3.106 83.2 54.7 114.8 1.5
F 1.636 -2.114 1.281 1.616 -2.134 1.291 -45.6 -26.1 52.9 1.0
F 0.181 -2.431 2.881 0.190 -2.467 2.868 -33.9 -137.3 65.3 1.9
H -1.528 -1.153 -2.516 -1.502 -1.153 -2.520 -5.1 9.8 -6.6 -0.1
H -0.723 -0.413 -3.921 -0.714 -0.386 -3.917 -3.3 17.1 19.1 0.3
H -2.125 0.396 -3.125 -2.118 0.376 -3.124 1.9 -13.6 -10.7 0.1
H -0.797 1.999 0.707 -0.812 2.028 0.722 -111.3 73.9 78.7 2.5
H 0.531 2.247 -0.429 0.517 2.262 -0.439 -11.1 8.0 3.1 0.1
H 1.389 1.145 1.554 1.362 1.141 1.583 25.7 35.6 71.9 0.6
H 1.501 0.079 0.146 1.475 0.087 0.172 -101.5 60.1 100.4 2.9
H -0.647 -1.003 0.890 -0.670 -1.031 0.889 -101.1 -85.8 -96.9 2.4

Sum of the work: 43.6 kJ/mol. Energy above the relaxed shape: 42.7 kJ/mol

C=C(C)c1cc(OC)n[nH]1:

20
positions, relaxed positions, forces, work
C -1.306 -0.312 -2.653 -1.332 -0.323 -2.667 -176.5 -67.5 -228.1 4.3
C -1.246 -0.765 -1.418 -1.261 -0.771 -1.409 23.0 0.1 114.3 0.3
C -2.126 -1.886 -0.942 -2.119 -1.904 -0.921 168.9 -25.8 257.7 3.5
C -0.328 -0.147 -0.440 -0.338 -0.173 -0.446 -144.2 -227.6 102.1 3.4
C 0.568 0.863 -0.504 0.573 0.863 -0.548 -3.8 113.7 -344.1 7.6
C 1.156 0.930 0.713 1.152 0.944 0.731 26.3 -18.5 208.5 1.7
O 2.065 1.823 1.077 2.100 1.828 1.076 94.4 70.5 30.0 1.8
C 2.554 1.738 2.431 2.545 1.730 2.424 -26.5 -75.3 -92.1 0.7
N 0.670 0.040 1.554 0.661 0.049 1.577 0.3 -60.6 119.4 1.1
N -0.247 -0.665 0.858 -0.248 -0.620 0.831 263.5 424.0 -351.9 14.2
H -2.062 -0.778 -3.398 -2.016 -0.769 -3.375 144.0 86.2 127.3 5.2
H -0.720 0.518 -2.997 -0.713 0.493 -3.011 18.4 14.7 -12.9 0.0
H -1.504 -2.760 -0.548 -1.509 -2.737 -0.569 -66.8 107.9 -42.5 1.9
H -2.780 -1.562 -0.103 -2.759 -1.586 -0.096 36.6 -13.2 -47.8 0.4
H -2.719 -2.266 -1.696 -2.756 -2.269 -1.722 -120.5 -61.6 -160.7 4.4
H 0.795 1.448 -1.417 0.796 1.471 -1.403 -16.5 -40.6 94.7 0.2
H 2.955 0.737 2.602 2.966 0.745 2.619 11.3 16.1 4.5 0.2
H 3.307 2.501 2.530 3.303 2.495 2.540 14.7 15.5 -2.8 -0.1
H 1.737 1.887 3.105 1.720 1.901 3.115 -39.7 19.1 48.6 0.7
H -0.762 -1.332 1.256 -0.765 -1.366 1.255 -207.1 -277.0 175.7 4.9

Sum of the work: 56.3 kJ/mol. Energy above the relaxed shape: 55.6 kJ/mol

C=C[C@H](N/C=C/COC)C(=O)O:

25
positions, relaxed positions, forces, work
C 2.536 -0.519 -0.751 2.588 -0.510 -0.675 617.9 50.2 387.9 31.0
C 1.472 -0.606 -1.401 1.463 -0.647 -1.369 -349.5 -276.4 -220.8 3.7
C 0.475 0.437 -1.607 0.501 0.482 -1.635 361.3 267.7 -266.6 14.5
N -0.771 0.125 -1.294 -0.847 0.143 -1.261 -620.9 -70.7 345.7 28.7
C -1.268 0.342 0.075 -1.272 0.319 0.040 -122.3 -123.3 -403.0 8.7
C -0.493 0.498 1.106 -0.512 0.555 1.119 55.1 90.7 178.4 3.2
C -1.043 0.706 2.452 -1.107 0.692 2.481 -202.7 -59.5 150.8 9.1
O -0.661 -0.324 3.425 -0.700 -0.329 3.382 -22.7 92.7 -140.2 3.2
C -1.202 -1.545 3.008 -1.222 -1.590 3.036 -175.3 -91.2 585.3 12.0
C 0.507 0.823 -3.106 0.492 0.846 -3.109 -76.3 -47.3 -106.9 0.2
O -0.467 0.769 -3.851 -0.482 0.825 -3.816 134.0 33.6 120.3 2.0
O 1.745 1.145 -3.561 1.706 1.213 -3.538 -101.8 48.6 -39.7 3.2
H 2.894 0.440 -0.306 2.878 0.447 -0.258 -41.2 -69.0 -35.2 -0.8
H 3.233 -1.386 -0.513 3.248 -1.347 -0.505 -108.6 111.1 -62.6 1.1
H 1.206 -1.598 -1.766 1.168 -1.608 -1.773 -24.7 16.2 -16.7 0.4
H 0.890 1.318 -1.093 0.851 1.374 -1.096 -26.3 27.6 9.8 1.3
H -1.531 0.235 -1.971 -1.522 0.320 -1.987 100.0 6.4 10.6 0.6
H -2.389 0.255 0.115 -2.346 0.226 0.156 133.9 13.3 15.5 3.0
H 0.554 0.608 1.027 0.566 0.611 1.044 97.4 -17.4 -29.5 0.3
H -0.818 1.655 2.947 -0.788 1.620 2.955 36.2 -15.7 -29.6 0.7
H -2.183 0.665 2.382 -2.202 0.706 2.407 113.3 11.2 6.6 -0.8
H -0.876 -2.310 3.832 -0.886 -2.292 3.794 -51.5 119.0 -158.6 4.3
H -0.940 -1.879 2.113 -0.871 -1.920 2.056 159.0 -111.3 -379.9 18.6
H -2.332 -1.570 3.023 -2.317 -1.571 3.025 80.6 38.3 10.9 0.6
H 1.567 1.493 -4.466 1.612 1.435 -4.473 35.2 -44.5 67.9 1.8

Sum of the work: 150.8 kJ/mol. Energy above the relaxed shape: 146.1 kJ/mol

CC(C)[C@H]1COO1:

17
positions, relaxed positions, forces, work
C 1.011 0.818 1.386 1.040 0.810 1.375 55.6 -9.0 4.8 0.8
C 0.055 0.602 0.258 0.045 0.560 0.250 -131.7 -178.1 2.9 4.4
C -1.415 0.502 0.747 -1.389 0.519 0.764 92.8 58.8 32.5 2.0
C 0.350 -0.716 -0.432 0.362 -0.735 -0.449 57.8 -30.2 -37.3 1.0
C -0.272 -1.013 -1.793 -0.249 -1.019 -1.802 161.5 -49.1 44.2 1.8
O 1.081 -1.324 -2.307 1.068 -1.318 -2.316 -74.9 6.8 22.7 0.4
O 1.675 -0.738 -1.073 1.672 -0.729 -1.080 -29.9 15.6 24.1 0.0
H 2.020 0.792 1.018 2.063 0.807 1.003 55.7 29.8 -29.8 1.6
H 0.840 1.758 1.868 0.852 1.774 1.848 -5.2 54.0 31.7 0.1
H 1.016 0.039 2.139 0.952 0.036 2.141 -53.7 -26.8 15.0 1.8
H 0.123 1.360 -0.497 0.140 1.358 -0.492 18.0 60.7 -28.2 0.0
H -1.648 1.433 1.265 -1.645 1.454 1.260 -22.3 -4.1 -3.4 -0.1
H -1.504 -0.304 1.478 -1.514 -0.287 1.489 -11.3 -4.1 -16.8 -0.1
H -2.109 0.372 -0.074 -2.104 0.361 -0.045 -16.1 -11.9 -8.8 -0.1
H 0.303 -1.577 0.255 0.293 -1.581 0.242 -14.1 33.5 -6.4 0.0
H -0.634 -0.143 -2.281 -0.670 -0.137 -2.289 -52.0 71.2 -46.3 1.3
H -0.913 -1.871 -1.893 -0.916 -1.872 -1.898 -30.2 -16.9 -1.0 0.1

Sum of the work: 15.1 kJ/mol. Energy above the relaxed shape: 15.1 kJ/mol